Computed positions (Å), relaxed molecules. Atoms in the order of the SMILES, hydrogens last

atom	x (Å)	y (Å)	z (Å)
C1	-2.100	3.323	0.337
C2	-1.651	2.127	0.709
C3	-0.948	1.221	-0.251
N4	-1.562	-0.063	-0.345
C5	-1.603	-0.745	-1.533
C6	-2.113	-2.159	-1.430
O7	-1.247	-0.251	-2.584
O8	0.469	1.111	0.071
C9	0.789	0.451	1.195
O10	-0.026	-0.002	1.965
C11	2.280	0.316	1.336
C12	2.885	-0.469	0.171
C13	2.281	-1.859	0.033
H14	-1.966	3.684	-0.674
H15	-2.615	3.969	1.033
H16	-1.782	1.766	1.721
H17	-0.938	1.645	-1.251
H18	-1.733	-0.554	0.515
H19	-1.258	-2.828	-1.333
H20	-2.637	-2.410	-2.346
H21	-2.766	-2.305	-0.573
H22	2.713	1.317	1.378
H23	2.466	-0.185	2.285
H24	2.736	0.093	-0.750
H25	3.961	-0.544	0.331
H26	1.212	-1.801	-0.176
H27	2.746	-2.408	-0.783
H28	2.409	-2.436	0.950

Bonds of each atom but hydrogen, with their lengths:
C1: C2 1.331, H14 1.082, H15 1.080
C2: C1 1.331, C3 1.496, H16 1.082
C3: C2 1.496, N4 1.426, O8 1.457, H17 1.086
N4: C3 1.426, C5 1.370, H18 1.005
C5: N4 1.370, C6 1.507, O7 1.215
C6: C5 1.507, H19 1.090, H20 1.085, H21 1.087
O7: C5 1.215
O8: C3 1.457, C9 1.342
C9: O8 1.342, O10 1.209, C11 1.504
O10: C9 1.209
C11: C9 1.504, C12 1.530, H22 1.091, H23 1.089
C12: C11 1.530, C13 1.522, H24 1.089, H25 1.090
C13: C12 1.522, H26 1.091, H27 1.088, H28 1.091

Double bonds: C1=C2, C5=O7, C9=O10

C3 [C@H]: H17, N4, O8 anticlockwise seen from C2

SMILES: C=C[C@H](NC(C)=O)OC(=O)CCC

---

atom	x (Å)	y (Å)	z (Å)
C1	-1.986	0.093	2.209
S2	-0.674	1.213	2.568
O3	-0.630	2.199	1.522
O4	-0.775	1.630	3.935
C5	0.825	0.219	2.480
N6	1.130	-0.356	1.203
C7	0.672	-1.615	0.949
O8	-0.061	-2.235	1.693
C9	2.055	0.295	0.280
C10	1.394	1.203	-0.760
C11	0.416	0.447	-1.617
C12	-0.958	0.600	-1.434
C13	-1.860	-0.148	-2.186
C14	-1.399	-1.059	-3.130
C15	-0.031	-1.211	-3.327
C16	0.867	-0.463	-2.575
H17	-1.965	-0.721	2.927
H18	-2.895	0.683	2.304
H19	-1.869	-0.284	1.197
H20	1.603	0.916	2.792
H21	0.704	-0.566	3.224
H22	1.038	-2.015	-0.005
H23	2.773	0.863	0.871
H24	2.609	-0.494	-0.231
H25	2.192	1.619	-1.379
H26	0.892	2.027	-0.257
H27	-1.312	1.314	-0.703
H28	-2.923	-0.018	-2.035
H29	-2.100	-1.641	-3.712
H30	0.336	-1.909	-4.067
H31	1.932	-0.582	-2.739

Bonds of each atom but hydrogen, with their lengths:
C1: S2 1.762, H17 1.086, H18 1.088, H19 1.086
S2: C1 1.762, O3 1.438, O4 1.433, C5 1.801
O3: S2 1.438
O4: S2 1.433
C5: S2 1.801, N6 1.433, H20 1.090, H21 1.088
N6: C5 1.433, C7 1.364, C9 1.460
C7: N6 1.364, O8 1.215, H22 1.097
O8: C7 1.215
C9: N6 1.460, C10 1.531, H23 1.090, H24 1.091
C10: C9 1.531, C11 1.504, H25 1.092, H26 1.088
C11: C10 1.504, C12 1.395, C16 1.396
C12: C11 1.395, C13 1.392, H27 1.081
C13: C12 1.392, C14 1.391, H28 1.082
C14: C13 1.391, C15 1.390, H29 1.081
C15: C14 1.390, C16 1.390, H30 1.081
C16: C11 1.396, C15 1.390, H31 1.084

Double bonds: S2=O3, S2=O4, C7=O8
Aromatic bonds: C11:C12, C11:C16, C12:C13, C13:C14, C14:C15, C15:C16

SMILES: CS(=O)(=O)CN(C=O)CCc1ccccc1

---

atom	x (Å)	y (Å)	z (Å)
N1	2.371	1.930	-0.376
C2	1.949	0.860	-0.499
C3	1.390	-0.497	-0.730
O4	2.431	-1.386	-1.056
C5	0.413	-0.401	-1.905
O6	1.117	-0.085	-3.091
C7	0.733	-1.040	0.542
C8	-0.454	-0.244	1.009
C9	-0.307	0.944	1.720
C10	-1.444	1.650	2.099
N11	-2.691	1.257	1.827
C12	-2.824	0.112	1.153
C13	-1.752	-0.662	0.727
H14	2.674	-1.200	-1.971
H15	-0.026	-1.386	-2.055
H16	-0.378	0.319	-1.693
H17	1.303	0.857	-3.095
H18	1.501	-1.081	1.314
H19	0.438	-2.064	0.316
H20	0.672	1.323	1.977
H21	-1.347	2.577	2.649
H22	-3.838	-0.202	0.946
H23	-1.931	-1.583	0.191

Bonds of each atom but hydrogen, with their lengths:
N1: C2 1.157
C2: N1 1.157, C3 1.486
C3: C2 1.486, O4 1.407, C5 1.531, C7 1.531
O4: C3 1.407, H14 0.965
C5: C3 1.531, O6 1.415, H15 1.089, H16 1.090
O6: C5 1.415, H17 0.960
C7: C3 1.531, C8 1.504, H18 1.090, H19 1.089
C8: C7 1.504, C9 1.392, C13 1.392
C9: C8 1.392, C10 1.391, H20 1.081
C10: C9 1.391, N11 1.335, H21 1.082
N11: C10 1.335, C12 1.335
C12: N11 1.335, C13 1.389, H22 1.081
C13: C8 1.392, C12 1.389, H23 1.081

Triple bond: N1#C2
Aromatic bonds: C8:C9, C8:C13, C9:C10, C10:N11, N11:C12, C12:C13

SMILES: N#C[C@](O)(CO)Cc1ccncc1